**Computed conformers (gas phase, atoms numbered as in the SMILES, hydrogens last, ±0.004 eV)**

C[C@]1(Cl)[C@H](C(=O)O)CCC[C@@H]([C@](O)(F)S(N)(=O)=O)[C@H]1C(F)(F)F:

conformer: shape, ΔE (eV)
- 1: C2-C4-C5-O6 -65°; C4-C5-O7-H28 178°; C10-C11-C12-O13 165°; C11-C12-O13-H36 162°; C11-C12-S15-N16 86°; hydrogen bond O13-H···O17 2.07 Å, 0.000
- 2: C2-C4-C5-O6 -64°; C4-C5-O7-H28 178°; C10-C11-C12-O13 157°; C11-C12-O13-H36 175°; C11-C12-S15-N16 -58°, 0.055
- 3: C2-C4-C5-O6 -70°; C4-C5-O7-H28 179°; C10-C11-C12-O13 -47°; C11-C12-O13-H36 177°; C11-C12-S15-N16 -58°; hydrogen bond O13-H···O17 2.18 Å, 0.077
- 4: C2-C4-C5-O6 -67°; C4-C5-O7-H28 178°; C10-C11-C12-O13 160°; C11-C12-O13-H36 173°; C11-C12-S15-N16 -56°; hydrogen bond O13-H···O18 2.24 Å, 0.171
- 5: C2-C4-C5-O6 -68°; C4-C5-O7-H28 178°; C10-C11-C12-O13 177°; C11-C12-O13-H36 173°; C11-C12-S15-N16 -165°, 0.210

C[C@]1(Cl)[C@@H](C(=O)O)CCC[C@@H]([C@](O)(F)S(N)(=O)=O)[C@@H]1C(F)(F)F:

- 1: C2-C4-C5-O6 79°; C4-C5-O7-H28 -179°; C10-C11-C12-O13 179°; C11-C12-O13-H36 171°; C11-C12-S15-N16 -161°, 0.000
- 2: C2-C4-C5-O6 -104°; C4-C5-O7-H28 179°; C10-C11-C12-O13 177°; C11-C12-O13-H36 163°; C11-C12-S15-N16 87°; hydrogen bond O13-H···O17 2.06 Å, 0.006
- 3: C2-C4-C5-O6 76°; C4-C5-O7-H28 -179°; C10-C11-C12-O13 -59°; C11-C12-O13-H36 174°; C11-C12-S15-N16 75°; hydrogen bond O13-H···O17 2.19 Å, 0.007
- 4: C2-C4-C5-O6 -105°; C4-C5-O7-H28 179°; C10-C11-C12-O13 178°; C11-C12-O13-H36 170°; C11-C12-S15-N16 -162°, 0.010
- 5: C2-C4-C5-O6 78°; C4-C5-O7-H28 -179°; C10-C11-C12-O13 168°; C11-C12-O13-H36 170°; C11-C12-S15-N16 -50°; hydrogen bond O13-H···O18 2.13 Å, 0.027